Computed enthalpies of isomers of C11H12 (isolated molecules, 298.15 K, ±2 kJ/mol):

{"isomer": "C=C(C)/C=C/c1ccccc1", "relative_enthalpy_kj_per_mol": 0}
{"isomer": "C=CC(=C)c1ccc(C)cc1", "relative_enthalpy_kj_per_mol": 15}
{"isomer": "C=CC(=C)Cc1ccccc1", "relative_enthalpy_kj_per_mol": 22}
{"isomer": "CC#CCCc1ccccc1", "relative_enthalpy_kj_per_mol": 73}
{"isomer": "C#C[C@@H](C)Cc1ccccc1", "relative_enthalpy_kj_per_mol": 84}